Reaction enthalpies from bond strengths, calculated (gas phase, 298.15 K, bond dissociation enthalpies in kcal/mol, ±0.5 kcal/mol)

C=CN1CCC(C(C)(C)C)C1 + Br -> C=CN1CCC(Br)C1 + CC(C)C; broken C-C in C=CN1CCC(C(C)(C)C)C1 83.5, Br-H in Br 87.2; formed C-Br in C=CN1CCC(Br)C1 68.7, C-H in CC(C)C 96.8; ΔH 170.7 - 165.5 = 5.2 kcal/mol